Bond lengths and angles of O=N[C@@H](CCO)Cc1ccncc1, computed (isolated molecules, atoms numbered as in the SMILES, hydrogens last)

bond,length (Å)
O1=N2,1.207
N2-C3,1.488
C3-C4,1.524
C4-C5,1.514
C5-O6,1.421
C3-C7,1.529
C7-C8,1.502
C8:C9,1.392
C9:C10,1.388
C10:N11,1.336
N11:C12,1.335
C12:C13,1.390
C13:C8,1.391

angle,value (degrees)
O1-N2-C3,114.0
N2-C3-C4,106.4
N2-C3-C7,106.9
C4-C3-C7,111.6
C3-C4-C5,112.9
C4-C5-O6,107.4
C3-C7-C8,112.5
C7-C8-C9,121.1
C7-C8-C13,121.7
C9-C8-C13,117.2
C8-C9-C10,119.3
C9-C10-N11,123.8
C10-N11-C12,116.6
N11-C12-C13,123.9